Electron affinities of radicals (computed, gas phase, 298.15 K, ±2 kJ/mol)

radical: anion, electron affinity (kJ/mol)
N#C[C]1CCCC1CO: N#C[C-]1CCCC1CO, 155.0
C=C[C](OCC=CSC)S(C)=O: C=C[C-](OCC=CSC)S(C)=O, 170.1
[CH2]S(=O)C=Cc1ccccc1: [CH2-]S(=O)C=Cc1ccccc1, 194.3
[CH2]S(=O)C(C=C)OCC=CSC: C=CC(OCC=CSC)S([CH2-])=O, 199.0
[CH2]C(=O)c1cnc(C=C)cn1: C=Cc1cnc(C([CH2-])=O)cn1, 219.6
[CH2]S(=O)(=O)c1c[nH]c2cc(C(N)=O)ccc12: [CH2-]S(=O)(=O)c1c[nH]c2cc(C(N)=O)ccc12, 230.0
[CH2]C(=O)NCC(O)(C#N)c1ccc(OC)cc1: [CH2-]C(=O)NCC(O)(C#N)c1ccc(OC)cc1, 236.7
N#CC1CCCC1C[O]: N#CC1CCCC1C[O-], 238.0
CCOC(=O)NC[S]: CCOC(=O)NC[S-], 240.3
CCOC(=O)[N]CS: CCOC(=O)[N-]CS, 290.5
O=C([N]c1cnc2c(n1)OCSC2)NC1CCCCO1: O=C([N-]c1cnc2c(n1)OCSC2)NC1CCCCO1, 310.2
CS(=O)(=O)c1c[nH]c2cc(C([NH])=O)ccc12: CS(=O)(=O)c1c[nH]c2cc(C([NH-])=O)ccc12, 317.0
[C]#CC1CCCC(N[N+](=O)[O-])C1: [C-]#CC1CCCC(N[N+](=O)[O-])C1, 319.0
O=C([N]C1CCCCO1)Nc1cnc2c(n1)OCSC2: O=C([N-]C1CCCCO1)Nc1cnc2c(n1)OCSC2, 334.4
COc1ccc(C([O])(C#N)CNC(C)=O)cc1: COc1ccc(C([O-])(C#N)CNC(C)=O)cc1, 341.6
COc1ccc(C(O)(C#N)C[N]C(C)=O)cc1: COc1ccc(C(O)(C#N)C[N-]C(C)=O)cc1, 351.1
CS(=O)(=O)C1=C[N]c2cc(C(N)=O)ccc21: CS(=O)(=O)c1c[n-]c2cc(C(N)=O)ccc12, 359.8